Computed bond strengths (gas phase, 298.15 K, some bonds left out, ±0.5 kcal/mol)

**CS(=O)(=O)C1CN(CO)CCO1**

bond: radicals formed | bond dissociation enthalpy (kcal/mol)
- C-S: [CH3] + O=[S](=O)C1CN(CO)CCO1 | 69.9
- C-S: C[S](=O)=O + OCN1C[CH]OCC1 | 67.4
- C-N: CS(=O)(=O)C1C[N]CCO1 + [CH2]O | 82.8
- C-O: [CH2]N1CCOC(S(C)(=O)=O)C1 + [OH] | 91.4
- C-H: [CH2]S(=O)(=O)C1CN(CO)CCO1 + [H] | 104.8
- C-H: CS(=O)(=O)[C]1CN(CO)CCO1 + [H] | 95.2
- C-H: CS(=O)(=O)C1CN([CH]O)CCO1 + [H] | 95.2
- O-H: CS(=O)(=O)C1CN(C[O])CCO1 + [H] | 105.5
- C-H: CS(=O)(=O)C1CN(CO)[CH]CO1 + [H] | 93.5
- C-H: CS(=O)(=O)C1CN(CO)C[CH]O1 + [H] | 99.0

**NCc1coc(C(N)=O)n1**

- C-N: [NH2] + [CH2]c1coc(C(N)=O)n1 | 75.1
- C-C: [CH2]N + NC(=O)c1n[c]co1 | 103.9
- C-C: NCc1co[c]n1 + N[C]=O | 106.9
- C-N: NCc1coc([C]=O)n1 + [NH2] | 103.3
- N-H: [NH]Cc1coc(C(N)=O)n1 + [H] | 101.1
- C-H: N[CH]c1coc(C(N)=O)n1 + [H] | 81.8
- C-H: NCc1[c]oc(C(N)=O)n1 + [H] | 121.7
- N-H: [NH]C(=O)c1nc(CN)co1 + [H] | 115.8

**CS(=O)(=O)CSCF**

- C-S: [CH3] + O=[S](=O)CSCF | 72.8
- C-S: C[S](=O)=O + [CH2]SCF | 65.6
- C-S: [CH2]S(C)(=O)=O + FC[S] | 76.5
- C-S: CS(=O)(=O)C[S] + [CH2]F | 77.5
- C-F: [CH2]SCS(C)(=O)=O + [F] | 106.0
- C-H: [CH2]S(=O)(=O)CSCF + [H] | 104.7
- C-H: CS(=O)(=O)[CH]SCF + [H] | 96.2
- C-H: CS(=O)(=O)CS[CH]F + [H] | 98.6